Geometry, calculated (isolated molecules, Å, at the energy minimum)

22
C6H13NOS
C -0.8756 1.6063 0.4147
H 1.9334 1.5466 2.8502
N 0.1967 -0.1966 -0.8221
H -3.0607 -0.0077 0.1194
H -1.1318 2.2006 -0.4648
C 0.6159 -1.4837 -0.9675
S 0.7191 2.2535 0.9592
H -0.7940 -0.4720 0.9760
C 1.0272 1.1819 2.3732
H 2.2163 -0.7658 -2.2561
O -0.0056 -2.4266 -0.5068
H 2.6819 -1.9668 -1.0375
H 1.7671 -2.4743 -2.4505
C 1.9020 -1.6675 -1.7356
C -0.9078 0.1219 0.0654
C -2.2455 -0.2321 -0.5686
H 0.2048 1.2422 3.0832
H -1.6281 1.8052 1.1779
H 0.8710 0.5344 -0.9851
H -2.2722 -1.2921 -0.8068
H 1.1781 0.1497 2.0654
H -2.3920 0.3429 -1.4833
SMILES: CSC[C@@H](C)NC(C)=O

23
C8H13NO
H 2.3849 -0.8508 2.3553
C -1.6907 -0.1305 -1.3042
H 1.3326 1.7168 3.6615
H -0.2479 0.5439 -2.8470
N 0.9003 -0.0132 0.2869
C 1.7538 0.8180 1.1004
H 0.0238 -0.2106 0.7489
H 1.0103 2.4915 0.4743
C 1.9869 0.1534 2.4218
H -1.2337 -2.2869 -1.2176
C 1.7278 0.7145 3.5992
H 1.7077 0.6663 -1.5040
C -2.9606 -2.0132 -2.3671
C -1.9490 -1.5769 -1.6189
H -2.4719 0.4784 -1.7613
H 2.7040 0.9008 0.5608
H 1.9117 0.1764 4.5173
H -1.7676 0.0259 -0.2242
C -0.3422 0.3134 -1.7947
H -3.6823 -1.3251 -2.7880
O 1.2252 2.1126 1.3300
H -3.0943 -3.0643 -2.5771
C 0.7712 0.3597 -1.0522
SMILES: C=CC/C=C\N[C@@H](O)C=C

43
C17H22F3N
C -1.7596 2.4978 2.0864
C 0.5584 -3.5518 -2.5319
C -0.6384 -0.6532 0.5392
H -3.8433 1.8464 1.9997
N 4.3006 -0.7967 0.7969
C 0.5896 -1.3609 -1.4968
H -0.7140 -1.6914 0.8732
H 0.3455 -3.5927 -4.6702
H 1.8236 -0.1066 1.4860
H -0.2951 2.0029 0.5976
C 3.1840 -0.5432 -0.1108
C 0.6443 -2.7535 -1.3981
H 0.3698 1.9798 2.2293
F -1.5779 4.1959 0.4511
H -2.5884 -0.9928 -0.5524
C 0.4124 -2.9713 -3.7886
C -1.9826 -0.2188 -0.0869
C 0.4454 -0.7928 -2.7611
H 0.4041 0.2854 -2.8542
H 0.2440 -1.1259 -4.8710
C 1.8673 -0.7636 0.6115
F -0.6939 4.5771 2.3777
H -1.8504 0.5969 -0.8004
C -2.9288 1.7549 1.4178
H 0.7594 -3.2201 -0.4280
H 3.2614 -1.2443 -0.9423
C -0.9386 0.2733 1.7451
H -0.7166 -0.1271 2.7338
H -1.8532 2.4310 3.1721
H -3.0598 -0.4058 1.8249
H 1.8411 -1.7869 0.9926
C -0.5091 1.7377 1.6347
C -2.4284 0.3087 1.3014
C -1.7176 3.9647 1.7648
H -3.1230 2.1757 0.4303
H 5.1806 -0.7368 0.3031
H 3.1906 0.4661 -0.5430
C 0.3560 -1.5880 -3.9003
H 4.3280 -0.0924 1.5232
H 0.7009 0.5486 -0.6102
F -2.8378 4.5902 2.1530
C 0.6441 -0.4886 -0.2634
H 0.6055 -4.6276 -2.4358
SMILES: NCC[C@@H](c1ccccc1)[C@@H]1C[C@@H]2C[C@H](C(F)(F)F)C[C@@H]21

43
C17H22F3N
H -2.2288 -0.3328 0.6429
C -1.7377 0.6497 -1.9962
C -1.2075 2.7582 -3.3099
H 0.3444 -2.9850 1.7246
H -0.9146 -1.2407 -2.5299
H 0.0934 0.6049 0.5740
C 0.5764 0.1809 -2.0737
C 2.0837 -2.7087 2.9403
H 2.1889 -0.8523 -0.8530
C 1.0021 -0.9373 1.6886
C 1.2701 -1.0322 -1.4069
F -0.7984 3.2830 -4.4737
H 3.8200 -2.1488 4.0764
C -1.6547 0.3224 2.6029
C -0.0830 -0.4573 0.7544
C 1.0769 -2.2743 2.0864
H 0.6935 1.0234 -1.3870
H -1.5451 2.3261 3.0217
H -2.6089 0.0844 3.0854
H 2.1272 -3.7479 3.2357
H -1.6942 1.3827 -1.1891
H -1.7191 0.9401 -4.1726
C -0.7468 -0.4743 -1.7643
H -0.3724 -2.2370 -0.4238
C 2.9696 -0.4773 3.0297
C -1.1295 1.2570 -3.3135
C 1.9585 -0.0474 2.1746
F -2.4621 3.1882 -3.1073
H 0.4086 -0.0144 -4.2287
H 3.7030 0.2290 3.3935
H -1.6477 -1.6174 1.6871
H 1.4077 -1.8676 -2.0929
C -1.4703 -0.5797 1.3927
C -0.0518 -1.2050 -0.5747
C 0.3583 0.7552 -3.4591
N -1.5428 1.7274 2.2072
F -0.4485 3.3059 -2.3488
H 1.9048 0.9932 1.8795
H -0.8661 0.1178 3.3286
H -2.7749 0.3558 -2.1441
H -2.3445 1.9967 1.6506
H 1.0269 1.5661 -3.7420
C 3.0353 -1.8107 3.4145
SMILES: NCC[C@@H](c1ccccc1)[C@@H]1C[C@H]2C[C@H](C(F)(F)F)C[C@@H]21